Distorted molecules, calculated positions (Å), displacements from the relaxed shape (Å), forces (eV/Å, ±0.009) and work on the way back, half of force times distance (eV). Atoms in the order of the SMILES, hydrogens last

# C[S@](=O)Cc1ccc(N)cc1

atom x y z dx dy dz Fx Fy Fz work
C1 -1.748 -1.411 1.655 0.063 -0.001 -0.026 -0.627 0.242 1.441 0.039
S2 -2.645 0.152 1.403 0.057 0.035 0.026 -1.137 -1.870 -1.629 0.086
O3 -3.240 -0.063 0.010 -0.009 -0.087 0.016 0.750 0.852 1.527 0.028
C4 -1.221 1.221 1.325 0.035 -0.017 -0.001 -0.489 2.055 0.757 0.026
C5 -0.166 0.810 0.403 0.026 -0.016 0.037 -0.353 0.603 -2.726 0.060
C6 1.024 0.350 0.828 0.000 0.033 0.010 0.454 -0.648 -2.219 0.022
C7 1.968 -0.077 -0.162 -0.033 0.033 -0.091 2.906 -0.610 9.008 0.468
C8 1.746 -0.076 -1.413 -0.030 -0.028 0.034 0.630 0.235 -5.783 0.111
N9 2.817 -0.422 -2.284 0.044 0.003 0.064 -4.508 3.452 -2.769 0.183
C10 0.533 0.469 -1.917 -0.026 0.010 -0.012 1.239 -0.452 -1.998 0.006
C11 -0.373 0.917 -1.069 0.038 0.027 -0.057 -2.419 0.498 4.161 0.158
H12 -1.229 -1.271 2.654 0.046 0.065 0.027 -0.043 -0.425 -1.324 0.033
H13 -2.570 -2.160 1.836 -0.009 0.033 0.100 1.005 0.601 -0.576 0.023
H14 -1.112 -1.581 0.754 0.015 0.010 -0.101 -0.477 -0.065 0.976 0.053
H15 -0.857 1.344 2.387 0.031 0.043 0.036 -0.385 -0.213 -1.039 0.029
H16 -1.693 2.208 1.023 0.013 0.012 -0.038 0.590 -0.958 0.336 0.008
H17 1.197 0.218 1.845 -0.019 -0.039 -0.037 0.591 -0.079 1.558 0.033
H18 2.994 -0.395 0.348 0.050 0.093 0.046 -2.071 0.477 -1.681 0.068
H19 2.414 -0.634 -3.202 -0.014 0.065 0.051 0.765 -0.055 0.489 -0.005
H20 3.405 -1.074 -1.983 -0.020 0.027 0.003 2.753 -3.296 1.622 0.070
H21 0.349 0.598 -2.991 -0.023 0.083 -0.021 0.287 -0.331 0.392 0.021
H22 -1.379 1.272 -1.306 -0.023 0.012 0.077 0.542 -0.009 -0.524 0.026

Sum of the work: 1.547 eV. Energy above the relaxed shape: 1.497 eV

# C=C[C@H](N/C=C\C1CC1)[C@@H]1CO1

atom x y z dx dy dz Fx Fy Fz work
C1 2.950 0.601 -1.187 0.008 0.005 0.106 3.775 -4.194 -6.874 0.360
C2 1.710 0.624 -1.315 0.088 -0.129 -0.098 0.664 6.484 11.988 0.976
C3 0.840 1.335 -0.065 -0.086 -0.111 0.012 4.973 5.290 -3.084 0.526
N4 0.047 0.557 0.626 0.020 -0.010 -0.027 -4.089 -5.578 2.342 0.045
C5 0.621 -0.583 1.316 0.032 -0.084 -0.026 1.181 3.485 0.086 0.129
C6 0.070 -1.743 1.568 0.084 -0.066 0.011 -4.245 -0.989 -0.771 0.150
C7 -1.431 -2.025 0.970 -0.081 -0.015 -0.032 2.930 1.515 2.285 0.167
C8 -1.586 -1.897 -0.473 -0.038 0.130 0.024 3.540 -3.531 2.817 0.263
C9 -1.514 -3.329 0.395 0.035 -0.017 0.111 -9.358 4.481 -2.056 0.316
C10 0.028 2.676 -0.663 -0.122 0.041 -0.070 2.325 -6.309 1.368 0.319
C11 -1.046 3.081 0.095 0.004 -0.058 0.029 -2.609 2.835 -0.623 0.096
O12 -1.272 2.271 -1.147 -0.127 -0.067 -0.023 0.690 1.340 0.827 0.098
H13 3.667 0.937 -0.584 0.072 -0.043 -0.064 1.994 1.432 2.792 0.048
H14 3.375 0.004 -2.170 -0.030 -0.077 -0.048 -0.114 1.439 2.413 0.112
H15 1.092 0.364 -1.896 0.116 0.006 0.098 -7.486 -4.250 -8.750 0.876
H16 1.571 1.759 0.725 -0.112 -0.055 0.102 -0.342 -0.247 -1.552 0.053
H17 -0.692 0.203 0.039 0.092 -0.108 -0.066 -0.677 0.091 0.050 0.038
H18 1.545 -0.192 1.745 -0.024 0.107 -0.014 0.221 -0.895 0.046 0.051
H19 0.430 -2.538 2.211 -0.055 -0.138 0.023 0.326 0.415 -0.117 0.039
H20 -2.310 -1.762 1.496 -0.105 -0.101 -0.075 -0.245 0.720 1.172 0.067
H21 -0.712 -1.744 -0.984 -0.033 0.081 0.122 1.932 0.415 -1.300 0.094
H22 -2.411 -1.712 -0.964 0.075 -0.039 -0.068 -4.266 0.895 -1.918 0.112
H23 -2.595 -3.718 0.402 -0.107 0.110 -0.009 2.143 -0.051 0.046 0.118
H24 -0.767 -3.891 0.401 -0.084 0.059 0.218 6.133 -4.806 -0.476 0.451
H25 0.733 3.191 -1.212 0.004 -0.127 -0.007 0.632 1.692 -1.439 0.101
H26 -1.388 2.649 0.995 0.005 0.000 0.029 0.095 -0.765 0.732 -0.011
H27 -1.326 4.153 -0.015 0.001 -0.023 0.053 -0.127 -0.915 -0.007 -0.010

Sum of the work: 5.584 eV. Energy above the relaxed shape: 5.621 eV

# O=C1C=C(c2ccc(Cl)cc2)C(=O)O1

atom x y z dx dy dz Fx Fy Fz work
O1 3.641 -1.584 -2.235 -0.069 0.046 0.070 3.025 -1.585 -4.007 0.281
C2 3.089 -1.017 -1.398 0.094 0.133 0.084 -4.566 -1.287 1.681 0.230
C3 1.461 -0.929 -1.390 -0.080 -0.007 0.113 6.780 -5.932 -12.485 0.956
C4 1.279 -0.287 -0.436 0.110 0.062 -0.089 -10.028 7.659 14.680 0.967
C5 -0.199 -0.029 0.124 -0.039 -0.095 0.031 3.192 3.009 1.819 0.177
C6 -1.325 -0.165 -0.736 -0.066 -0.036 0.019 1.245 0.132 0.461 0.039
C7 -2.597 0.268 -0.501 -0.064 0.017 -0.129 4.345 2.014 6.488 0.540
C8 -2.617 0.985 0.970 0.100 0.148 0.094 -4.435 -3.074 -7.214 0.788
Cl9 -4.340 1.304 1.365 -0.037 -0.012 0.006 1.660 0.202 0.542 0.030
C10 -1.514 1.081 1.677 0.133 0.038 -0.058 -1.894 2.553 5.979 0.251
C11 -0.219 0.757 1.382 0.153 0.101 0.039 -2.961 -3.384 -5.539 0.505
C12 2.303 -0.101 0.626 -0.121 0.093 0.160 -7.200 -6.274 -21.767 1.598
O13 2.848 0.078 1.467 0.269 -0.186 -0.089 8.232 6.956 23.704 0.595
O14 3.449 -0.747 -0.210 -0.030 -0.058 0.055 2.256 -0.256 -2.057 0.083
H15 0.936 -1.164 -2.306 -0.008 0.036 0.049 -0.263 -0.214 0.548 -0.011
H16 -1.054 -0.524 -1.703 0.068 0.058 0.023 -0.179 -0.509 -0.591 0.028
H17 -3.182 0.198 -1.317 0.196 0.099 -0.291 -3.046 0.238 -1.740 0.034
H18 -1.865 1.493 2.739 -0.054 -0.007 0.040 1.461 -0.599 -1.991 0.077
H19 0.520 0.970 2.041 0.058 0.157 0.032 2.374 0.351 1.490 -0.120

Sum of the work: 7.048 eV. Energy above the relaxed shape: 8.486 eV